Acidities, computed (gas phase, 298.15 K, ±2 kJ/mol)

CSCNC(=O)CCF

ion formed	atom	deprotonation enthalpy (kJ/mol)
CSC[N-]C(=O)CCF	N	1464.5
CSCNC(=O)[CH-]CF	C	1500.3

NC(CC=O)CC1CC1

ion formed	atom	deprotonation enthalpy (kJ/mol)
NC([CH-]C=O)CC1CC1	C	1507.5
[NH-]C(CC=O)CC1CC1	N	1604.0

CC(=O)NCOC(=O)CC1CO1

ion formed	atom	deprotonation enthalpy (kJ/mol)
CC(=O)NCOC(=O)[CH-]C1CO1	C	1467.9
CC(=O)[N-]COC(=O)CC1CO1	N	1469.5
[CH2-]C(=O)NCOC(=O)CC1CO1	C	1535.4